Bond dissociation enthalpies, calculated (gas phase, 298.15 K, from a machine-learned potential, ±0.5 kcal/mol)

CCOc1cnoc1:

bond  radicals formed                        bond dissociation enthalpy (kcal/mol)
C-O   ethyl radical, [CH2]C + [O]c1cnoc1     64.7
C-C   methyl radical, [CH3] + [CH2]Oc1cnoc1  90.0
C-H   C[CH]Oc1cnoc1 + hydrogen atom, [H]     97.0
C-H   [CH2]COc1cnoc1 + hydrogen atom, [H]    103.0
C-O   CC[O] + [c]1cnoc1                      105.3
C-H   CCOc1[c]noc1 + hydrogen atom, [H]      117.9
C-H   CCOc1[c]onc1 + hydrogen atom, [H]      119.6

CCOc1cnon1:

bond  radicals formed                        bond dissociation enthalpy (kcal/mol)
C-O   ethyl radical, [CH2]C + [O]c1cnon1     73.8
C-C   methyl radical, [CH3] + [CH2]Oc1cnon1  91.5
C-H   C[CH]Oc1cnon1 + hydrogen atom, [H]     98.5
C-H   [CH2]COc1cnon1 + hydrogen atom, [H]    103.4
C-O   CC[O] + [c]1cnon1                      110.0
C-H   CCOc1[c]non1 + hydrogen atom, [H]      120.0

CCOc1cnsn1:

bond  radicals formed                        bond dissociation enthalpy (kcal/mol)
C-O   ethyl radical, [CH2]C + [O]c1cnsn1     71.5
C-C   methyl radical, [CH3] + [CH2]Oc1cnsn1  90.5
C-H   C[CH]Oc1cnsn1 + hydrogen atom, [H]     97.7
C-H   [CH2]COc1cnsn1 + hydrogen atom, [H]    102.9
C-O   CC[O] + [c]1cnsn1                      106.7
C-H   CCOc1[c]nsn1 + hydrogen atom, [H]      113.7

CCOc1csc(O)c1:

bond  radicals formed                           bond dissociation enthalpy (kcal/mol)
C-O   ethyl radical, [CH2]C + [O]c1csc(O)c1     60.2
O-H   CCOc1csc([O])c1 + hydrogen atom, [H]      69.1
C-C   methyl radical, [CH3] + [CH2]Oc1csc(O)c1  89.4
C-H   C[CH]Oc1csc(O)c1 + hydrogen atom, [H]     96.7
C-H   [CH2]COc1csc(O)c1 + hydrogen atom, [H]    102.8
C-O   CC[O] + Oc1c[c]cs1                        103.2
C-O   CCOc1c[c]sc1 + hydroxyl radical, [OH]     110.8
C-H   CCOc1[c]sc(O)c1 + hydrogen atom, [H]      116.3
C-H   CCOc1[c]c(O)sc1 + hydrogen atom, [H]      117.5

CCOc1nc[nH]n1:

bond  radicals formed                           bond dissociation enthalpy (kcal/mol)
C-O   ethyl radical, [CH2]C + [O]c1nc[nH]n1     70.7
C-C   methyl radical, [CH3] + [CH2]Oc1nc[nH]n1  90.3
C-H   C[CH]Oc1nc[nH]n1 + hydrogen atom, [H]     97.7
N-H   CCOC1=N[N]C=N1 + hydrogen atom, [H]       97.9
C-H   [CH2]COc1nc[nH]n1 + hydrogen atom, [H]    102.8
C-O   CC[O] + [c]1nc[nH]n1                      110.9
C-H   CCOc1n[c][nH]n1 + hydrogen atom, [H]      118.2

CCOc1ncc(S)o1:

bond  radicals formed                           bond dissociation enthalpy (kcal/mol)
C-O   ethyl radical, [CH2]C + [O]c1ncc(S)o1     55.7
S-H   CCOc1ncc([S])o1 + hydrogen atom, [H]      71.3
C-C   methyl radical, [CH3] + [CH2]Oc1ncc(S)o1  91.4
C-S   CCOc1nc[c]o1 + sulfanyl radical, [SH]     97.0
C-H   C[CH]Oc1ncc(S)o1 + hydrogen atom, [H]     98.5
C-H   [CH2]COc1ncc(S)o1 + hydrogen atom, [H]    103.2
C-O   CC[O] + Sc1cn[c]o1                        113.2
C-H   CCOc1n[c]c(S)o1 + hydrogen atom, [H]      119.3

CCOc1ncco1:

bond  radicals formed                        bond dissociation enthalpy (kcal/mol)
C-O   ethyl radical, [CH2]C + [O]c1ncco1     58.8
C-C   methyl radical, [CH3] + [CH2]Oc1ncco1  91.2
C-H   C[CH]Oc1ncco1 + hydrogen atom, [H]     98.4
C-H   [CH2]COc1ncco1 + hydrogen atom, [H]    103.2
C-O   CC[O] + [c]1ncco1                      113.3
C-H   CCOc1n[c]co1 + hydrogen atom, [H]      119.0
C-H   CCOc1nc[c]o1 + hydrogen atom, [H]      121.9

CCOc1ncno1:

bond  radicals formed                        bond dissociation enthalpy (kcal/mol)
C-O   ethyl radical, [CH2]C + [O]c1ncno1     70.7
C-C   methyl radical, [CH3] + [CH2]Oc1ncno1  92.2
C-H   C[CH]Oc1ncno1 + hydrogen atom, [H]     99.0
C-H   [CH2]COc1ncno1 + hydrogen atom, [H]    103.2
C-O   CC[O] + [c]1ncno1                      114.9
C-H   CCOc1n[c]no1 + hydrogen atom, [H]      118.0